**Conformers (calculated, gas phase, atoms numbered as in the SMILES, hydrogens last, ±0.4 kJ/mol)**

C[C@@H]1CCC[C@@H]1OC(F)(F)F:

{"conformer": "1", "shape": "C5-C6-O7-C8 102°; C6-O7-C8-F9 63°", "relative_energy_kj_per_mol": 0.00}
{"conformer": "2", "shape": "C5-C6-O7-C8 156°; C6-O7-C8-F9 60°", "relative_energy_kj_per_mol": 4.46}
{"conformer": "3", "shape": "C5-C6-O7-C8 90°; C6-O7-C8-F9 -176°", "relative_energy_kj_per_mol": 5.20}
{"conformer": "4", "shape": "C5-C6-O7-C8 93°; C6-O7-C8-F9 -57°", "relative_energy_kj_per_mol": 7.54}
{"conformer": "5", "shape": "C5-C6-O7-C8 -35°; C6-O7-C8-F9 -162°", "relative_energy_kj_per_mol": 21.20}

C[C@@H]1CCC[C@H]1OC(F)(F)F:

{"conformer": "1", "shape": "C5-C6-O7-C8 -92°; C6-O7-C8-F9 176°", "relative_energy_kj_per_mol": 0.00}
{"conformer": "2", "shape": "C5-C6-O7-C8 -152°; C6-O7-C8-F9 -56°", "relative_energy_kj_per_mol": 1.11}
{"conformer": "3", "shape": "C5-C6-O7-C8 -102°; C6-O7-C8-F9 -64°", "relative_energy_kj_per_mol": 1.96}
{"conformer": "4", "shape": "C5-C6-O7-C8 82°; C6-O7-C8-F9 78°", "relative_energy_kj_per_mol": 12.84}
{"conformer": "5", "shape": "C5-C6-O7-C8 34°; C6-O7-C8-F9 171°", "relative_energy_kj_per_mol": 12.96}

C[C@@H]1CCC[C@@H]1[P@@](C)CNC(=O)[C@@H]1NCC[C@H]2NCCCC[C@H]21:

{"conformer": "1", "shape": "C5-C6-P7-C8 64°; C6-P7-C9-N10 -61°; P7-C9-N10-C11 101°; C9-N10-C11-O12 -4°; N10-C11-C13-N14 -134°; hydrogen bond N14-H···O12 2.20 Å", "relative_energy_kj_per_mol": 0.00}
{"conformer": "2", "shape": "C5-C6-P7-C8 55°; C6-P7-C9-N10 -178°; P7-C9-N10-C11 107°; C9-N10-C11-O12 6°; N10-C11-C13-N14 158°; C11 on C13 axial; N18 on C17 equatorial; C22 on C23 axial", "relative_energy_kj_per_mol": 4.85}
{"conformer": "3", "shape": "C5-C6-P7-C8 62°; C6-P7-C9-N10 -48°; P7-C9-N10-C11 -101°; C9-N10-C11-O12 1°; N10-C11-C13-N14 -132°; hydrogen bond N14-H···O12 2.25 Å", "relative_energy_kj_per_mol": 6.90}
{"conformer": "4", "shape": "C5-C6-P7-C8 63°; C6-P7-C9-N10 -56°; P7-C9-N10-C11 104°; C9-N10-C11-O12 2°; N10-C11-C13-N14 177°", "relative_energy_kj_per_mol": 12.33}
{"conformer": "5", "shape": "C5-C6-P7-C8 -19°; C6-P7-C9-N10 -57°; P7-C9-N10-C11 -98°; C9-N10-C11-O12 -3°; N10-C11-C13-N14 -92°; C11 on C13 axial; N18 on C17 equatorial; C22 on C23 axial", "relative_energy_kj_per_mol": 17.65}